**Computed vibrations (isolated molecules, harmonic)**

OCC/C=C/C=N/c1ccc(Cl)cc1, C11H12ClNO:

Harmonic vibrations (cm^-1): 29, 33, 51, 69, 114, 146, 178, 223, 242, 270, 314, 316, 368, 391, 420, 425, 475, 509, 529, 571, 643, 690, 729, 823, 832, 840, 861, 882, 928, 958, 979, 988, 1007, 1019, 1031, 1091, 1117, 1119, 1122, 1183, 1186, 1210, 1220, 1243, 1294, 1305, 1319, 1324, 1355, 1382, 1395, 1428, 1434, 1480, 1520, 1524, 1615, 1639, 1663, 1702, 3007, 3028, 3041, 3100, 3112, 3129, 3177, 3190, 3201, 3212, 3217, 3815
Zero-point energy: 544 kJ/mol
Entropy at 298.15 K (vibrations below 60 cm^-1 counted as 60): 494.7 J/(mol K)
Rotational constants (GHz): 2.364, 0.160, 0.156

OCC/N=C\C=C/CCl, C6H10ClNO:

Harmonic vibrations (cm^-1): 21, 38, 45, 118, 168, 205, 236, 290, 369, 473, 491, 511, 538, 678, 717, 810, 848, 909, 934, 945, 995, 1014, 1039, 1104, 1112, 1129, 1210, 1233, 1268, 1279, 1287, 1375, 1390, 1398, 1441, 1455, 1467, 1498, 1516, 1656, 1695, 3014, 3016, 3070, 3100, 3106, 3132, 3166, 3182, 3198, 3784
Zero-point energy: 411 kJ/mol
Entropy at 298.15 K (vibrations below 60 cm^-1 counted as 60): 424.7 J/(mol K)
Rotational constants (GHz): 5.465, 0.372, 0.366

OCC/N=C\C=C\CCl, C6H10ClNO:

Harmonic vibrations (cm^-1): 24, 41, 85, 124, 154, 161, 244, 275, 362, 431, 485, 498, 515, 670, 729, 828, 853, 912, 926, 954, 1001, 1030, 1100, 1105, 1112, 1139, 1202, 1233, 1267, 1276, 1318, 1330, 1379, 1391, 1416, 1440, 1467, 1492, 1515, 1669, 1703, 3012, 3016, 3068, 3090, 3107, 3107, 3151, 3165, 3183, 3788
Zero-point energy: 410 kJ/mol
Entropy at 298.15 K (vibrations below 60 cm^-1 counted as 60): 425.5 J/(mol K)
Rotational constants (GHz): 5.550, 0.352, 0.344